**Calculated reaction energies (gas phase, 298.15 K, ±3 kJ/mol)**

reaction	type	ΔH (kJ/mol)	Gibbs energy of reaction (kJ/mol)
O=CC=CC=CC1CCC1 + NO (hydroxylamine) = ON=CC=CC=CC1CCC1 + O (water)	oxime formation	-57	-50